# Computed vibrations (isolated molecules, harmonic)

## CO[C@@H]1NC[C@H](NC(C)=O)[C@H]1SC, C8H16N2O2S

Vibrational wavenumbers, cm⁻¹: 19, 36, 57, 74, 82, 95, 122, 139, 172, 182, 222, 239, 252, 327, 341, 396, 438, 479, 488, 534, 588, 614, 659, 733, 739, 832, 894, 936, 946, 951, 981, 998, 1004, 1017, 1027, 1041, 1062, 1102, 1134, 1150, 1163, 1187, 1213, 1230, 1243, 1247, 1273, 1313, 1318, 1364, 1368, 1399, 1407, 1409, 1460, 1473, 1481, 1482, 1486, 1493, 1501, 1516, 1526, 1540, 1733, 2955, 3002, 3017, 3049, 3058, 3058, 3087, 3104, 3137, 3140, 3141, 3146, 3151, 3153, 3586, 3612
Zero-point energy: 647.9 kJ/mol
Entropy at 298.15 K (vibrations below 60 cm^-1 counted as 60): 521.1 J/(mol K)
Rotational constants (GHz): 0.758, 0.579, 0.464

## C/N=C(/[SiH3])COC(C)=O, C5H11NO2Si

Vibrational wavenumbers, cm⁻¹: 35, 52, 71, 88, 100, 140, 186, 211, 224, 310, 366, 424, 431, 511, 604, 630, 653, 675, 696, 852, 930, 959, 967, 988, 1004, 1016, 1072, 1087, 1094, 1135, 1193, 1262, 1307, 1377, 1411, 1426, 1464, 1480, 1487, 1489, 1519, 1657, 1809, 2246, 2247, 2294, 3014, 3065, 3066, 3082, 3125, 3142, 3142, 3184
Zero-point energy: 406.7 kJ/mol
Entropy at 298.15 K (vibrations below 60 cm^-1 counted as 60): 451.3 J/(mol K)
Rotational constants (GHz): 2.010, 0.932, 0.739

## C/N=C(\[SiH3])COC(C)=O, C5H11NO2Si

Vibrational wavenumbers, cm⁻¹: 39, 43, 89, 104, 106, 198, 209, 232, 261, 308, 335, 402, 476, 491, 606, 619, 662, 665, 771, 869, 926, 947, 955, 986, 1004, 1060, 1075, 1093, 1115, 1130, 1198, 1287, 1318, 1397, 1420, 1440, 1480, 1482, 1488, 1491, 1507, 1660, 1777, 2230, 2273, 2286, 3012, 3068, 3075, 3098, 3117, 3144, 3155, 3184
Zero-point energy: 408.9 kJ/mol
Entropy at 298.15 K (vibrations below 60 cm^-1 counted as 60): 442.1 J/(mol K)
Rotational constants (GHz): 2.064, 0.914, 0.778

## CC(=O)N[C@@H]1CCC[C@@H](C(=O)O)C1, C9H15NO3

Vibrational wavenumbers, cm⁻¹: 38, 45, 49, 57, 81, 120, 184, 247, 280, 298, 339, 353, 380, 418, 440, 468, 513, 559, 593, 631, 647, 667, 756, 806, 830, 870, 900, 916, 956, 967, 1003, 1018, 1059, 1060, 1082, 1123, 1144, 1150, 1155, 1186, 1237, 1254, 1270, 1295, 1317, 1321, 1339, 1358, 1385, 1388, 1394, 1404, 1420, 1429, 1480, 1483, 1489, 1494, 1502, 1509, 1545, 1742, 1807, 3000, 3030, 3032, 3050, 3053, 3054, 3057, 3077, 3097, 3105, 3119, 3142, 3147, 3649, 3775
Zero-point energy: 631.9 kJ/mol
Entropy at 298.15 K (vibrations below 60 cm^-1 counted as 60): 484.3 J/(mol K)
Rotational constants (GHz): 1.253, 0.531, 0.423

## CC(=O)N[C@@H]1CCC[C@H](C(=O)O)C1, C9H15NO3

Vibrational wavenumbers, cm⁻¹: 27, 33, 44, 66, 91, 116, 169, 209, 269, 296, 313, 348, 368, 411, 449, 471, 513, 557, 603, 627, 646, 662, 752, 808, 860, 883, 913, 938, 958, 962, 1006, 1023, 1059, 1066, 1092, 1123, 1132, 1151, 1173, 1184, 1239, 1260, 1280, 1299, 1300, 1323, 1340, 1358, 1377, 1386, 1394, 1402, 1415, 1432, 1480, 1489, 1493, 1495, 1497, 1510, 1547, 1744, 1813, 3007, 3026, 3032, 3041, 3054, 3058, 3063, 3083, 3087, 3095, 3104, 3143, 3147, 3644, 3770
Zero-point energy: 631.6 kJ/mol
Entropy at 298.15 K (vibrations below 60 cm^-1 counted as 60): 487.1 J/(mol K)
Rotational constants (GHz): 1.319, 0.423, 0.357

## CO[C@@H]1c2ocnc2C[C@@H](C)[C@@H]1C(F)F, C10H13F2NO2

Vibrational wavenumbers, cm⁻¹: 49, 75, 88, 100, 131, 154, 183, 224, 256, 269, 288, 299, 337, 349, 377, 404, 437, 492, 537, 588, 655, 682, 709, 765, 804, 851, 868, 921, 940, 950, 967, 1050, 1058, 1083, 1112, 1123, 1131, 1137, 1150, 1165, 1177, 1188, 1214, 1225, 1233, 1278, 1293, 1305, 1318, 1358, 1367, 1386, 1390, 1398, 1426, 1428, 1442, 1483, 1488, 1502, 1505, 1512, 1518, 1543, 1696, 3011, 3020, 3031, 3036, 3041, 3048, 3080, 3086, 3112, 3123, 3135, 3148, 3283
Zero-point energy: 595.7 kJ/mol
Entropy at 298.15 K (vibrations below 60 cm^-1 counted as 60): 484.9 J/(mol K)
Rotational constants (GHz): 0.914, 0.489, 0.362